# Calculated isomers (isolated molecules, 298.15 K)

## C7H5N5O3 (±3 kJ/mol)

isomer: relative enthalpy (kJ/mol)
- O=C(O)c1noc(Cc2cnncn2)n1: 7
- O=C(Nc1ccncc1O)c1nnno1: 0
- C#CN(/C=N/O)c1cncc([N+](=O)[O-])n1: 476
- COc1nnc2ncncc2c1[N+](=O)[O-]: 258

## C11H16O2 (±1 kJ/mol)

- C=C[C@@H](C[C@H](C=C)C(=O)O)C(=C)C: 1
- C=C[C@H](C[C@H](C=C)C(=C)C)C(=O)O: 0